Enthalpies of isomers of C16H18O2, computed (isolated molecules, 298.15 K, from a machine-learned potential, ±0.8 kcal/mol)

isomer: relative enthalpy (kcal/mol)
COC[C@H](c1ccccc1)c1ccc(OC)cc1: 39.5
COc1ccc(COCCc2ccccc2)cc1: 36.1
COCCc1cccc(-c2ccc(OC)cc2)c1: 35.1
COc1ccc([C@H](CO)Cc2ccccc2)cc1: 27.2
Cc1ccc(C[C@H](CO)Oc2ccccc2)cc1: 23.0
CC(=O)Oc1ccc2cccc(C(C)(C)C)c2c1: 3.4
COC(=O)c1ccc2cccc(C(C)(C)C)c2c1: 2.6
COC(=O)c1cccc2ccc(C(C)(C)C)cc12: 0.0